## Bond strengths (calculated, isolated molecules, 298.15 K, some bonds left out, ±1.8 kJ/mol)

### O=C(O)CC1CS1

| bond | radicals formed | bond dissociation enthalpy (kJ/mol) |
| --- | --- | --- |
| C-C | [CH2]C(=O)O + [CH]1CS1 | 369 |
| C-H | O=C(O)[CH]C1CS1 + [H] | 379 |
| C-H | O=C(O)C[C]1CS1 + [H] | 422 |
| C-H | O=C(O)CC1[CH]S1 + [H] | 425 |
| C-O | O=[C]CC1CS1 + [OH] | 457 |
| O-H | [O]C(=O)CC1CS1 + [H] | 461 |

### O=CC1CS1

| bond | radicals formed | bond dissociation enthalpy (kJ/mol) |
| --- | --- | --- |
| C-C | [CH]=O + [CH]1CS1 | 362 |
| C-H | O=[C]C1CS1 + [H] | 383 |
| C-H | O=C[C]1CS1 + [H] | 399 |
| C-H | O=CC1[CH]S1 + [H] | 424 |

### O=[N+]([O-])C1CS1

| bond | radicals formed | bond dissociation enthalpy (kJ/mol) |
| --- | --- | --- |
| C-N | O=[N+][O-] + [CH]1CS1 | 249 |
| C-H | O=[N+]([O-])C1[CH]S1 + [H] | 422 |
| C-H | O=[N+]([O-])[C]1CS1 + [H] | 428 |

### OB(O)C1CS1

| bond | radicals formed | bond dissociation enthalpy (kJ/mol) |
| --- | --- | --- |
| C-H | OB(O)[C]1CS1 + [H] | 398 |
| C-H | OB(O)C1[CH]S1 + [H] | 425 |
| C-B | O[B]O + [CH]1CS1 | 453 |
| O-H | [O]B(O)C1CS1 + [H] | 484 |
| B-O | [OH] + O[B]C1CS1 | 631 |

### OC1CS1

| bond | radicals formed | bond dissociation enthalpy (kJ/mol) |
| --- | --- | --- |
| C-O | [OH] + [CH]1CS1 | 408 |
| C-H | OC1[CH]S1 + [H] | 409 |
| C-H | O[C]1CS1 + [H] | 414 |

### OCCC1CS1

| bond | radicals formed | bond dissociation enthalpy (kJ/mol) |
| --- | --- | --- |
| C-C | [CH2]CO + [CH]1CS1 | 390 |
| C-H | O[CH]CC1CS1 + [H] | 392 |
| C-O | [OH] + [CH2]CC1CS1 | 396 |
| C-H | OCC[C]1CS1 + [H] | 417 |
| C-H | OCCC1[CH]S1 + [H] | 424 |
| O-H | [O]CCC1CS1 + [H] | 440 |